# Computed bond lengths and angles of OB(O)C(=S)Cc1ccncc1 (isolated molecules, atoms numbered as in the SMILES, hydrogens last)

| bond | length (Å) |
| --- | --- |
| O1-B2 | 1.350 |
| B2-O3 | 1.358 |
| B2-C4 | 1.592 |
| C4=S5 | 1.628 |
| C4-C6 | 1.508 |
| C6-C7 | 1.512 |
| C7:C8 | 1.390 |
| C8:C9 | 1.391 |
| C9:N10 | 1.334 |
| N10:C11 | 1.336 |
| C11:C12 | 1.388 |
| C12:C7 | 1.392 |

| angle | value (degrees) |
| --- | --- |
| O1-B2-O3 | 120.9 |
| O1-B2-C4 | 121.4 |
| O3-B2-C4 | 117.7 |
| B2-C4-S5 | 118.8 |
| B2-C4-C6 | 119.3 |
| S5-C4-C6 | 121.9 |
| C4-C6-C7 | 108.9 |
| C6-C7-C8 | 121.9 |
| C6-C7-C12 | 120.5 |
| C8-C7-C12 | 117.6 |
| C7-C8-C9 | 118.9 |
| C8-C9-N10 | 124.0 |
| C9-N10-C11 | 116.6 |
| N10-C11-C12 | 123.8 |